# Computed electron affinities of radicals (isolated molecules, 298.15 K, ±0.5 kcal/mol)

| radical | anion | electron affinity (kcal/mol) |
| --- | --- | --- |
| [O]Cc1cccc(Br)n1 | [O-]Cc1cccc(Br)n1 | 56.1 |
| [C]#CC1CC(CC)CCC1S | [C-]#CC1CC(CC)CCC1S | 75.9 |
| C#CC1CC(CC)CCC1[S] | C#CC1CC(CC)CCC1[S-] | 53.9 |
| CCCC([NH])CCO | CCCC([NH-])CCO | 35.6 |
| CCCC(N)CC[O] | CCCC(N)CC[O-] | 49.4 |
| [C]#CC(C)(N)O | [C-]#CC(C)(N)O | 76.8 |
| C#CC(C)([NH])O | C#CC(C)([NH-])O | 40.3 |
| C#CC(C)(N)[O] | C#CC(C)(N)[O-] | 55.8 |
| [O]CC1COC(S)C1 | [O-]CC1COC(S)C1 | 52.1 |
| OCC1COC([S])C1 | OCC1COC([S-])C1 | 58.8 |
| [CH2]C(=O)C1(C)CCC(N)C(C(=O)OCN)([Si](C)(C)C)S1 | [CH2-]C(=O)C1(C)CCC(N)C(C(=O)OCN)([Si](C)(C)C)S1 | 59.8 |
| [O]C(=O)c1ccc([N+](=O)[O-])nn1 | O=C([O-])c1ccc([N+](=O)[O-])nn1 | 100.2 |